# Enthalpies of isomers (calculated, isolated molecules, 298.15 K, from a machine-learned potential, ±0.01 eV)

## C5H8FNO

isomer	enthalpy above the lowest of these (eV)
CC[C@@H]1NC(=O)[C@@H]1F	0.000
CC[C@@H]1NC(=O)[C@H]1F	0.000

## C10H18O3

isomer	enthalpy above the lowest of these (eV)
COC[C@H]1CC[C@H](OC(C)=O)CC1	0.000
COC[C@H]1CC[C@@H](OC(C)=O)CC1	0.015

## C9H8F3N7O2S

isomer	enthalpy above the lowest of these (eV)
NNc1nsc(OC(F)(F)F)c1/N=C/c1nccn1/C=N/O	0.000
NNc1nsc(OC(F)(F)F)c1/N=C/c1nccn1/C=N\O	0.042
NNc1nsc(OC(F)(F)F)c1/N=C\c1nccn1/C=N/O	0.201
NNc1nsc(OC(F)(F)F)c1/N=C\c1nccn1/C=N\O	0.309